Enthalpies of homolysis, calculated (isolated molecules, 298.15 K, ±0.5 kcal/mol)

**CN(C)c1ccc(Br)nn1**

bond: radicals formed | enthalpy of homolysis (kcal/mol)
- C-N: [CH3] + C[N]c1ccc(Br)nn1 | 75.3
- C-N: C[N]C + Brc1cc[c]nn1 | 98.2
- C-Br: CN(C)c1cc[c]nn1 + [Br] | 78.5
- C-H: [CH2]N(C)c1ccc(Br)nn1 + [H] | 90.7
- C-H: CN(C)c1[c]cc(Br)nn1 + [H] | 109.1
- C-H: CN(C)c1c[c]c(Br)nn1 + [H] | 112.2

**CN(C)c1ccc(C(N)=O)nn1**

- C-N: [CH3] + C[N]c1ccc(C(N)=O)nn1 | 76.5
- C-N: C[N]C + NC(=O)c1cc[c]nn1 | 99.1
- C-C: CN(C)c1cc[c]nn1 + N[C]=O | 103.4
- C-N: CN(C)c1ccc([C]=O)nn1 + [NH2] | 104.6
- C-H: [CH2]N(C)c1ccc(C(N)=O)nn1 + [H] | 90.8
- C-H: CN(C)c1[c]cc(C(N)=O)nn1 + [H] | 109.5
- C-H: CN(C)c1c[c]c(C(N)=O)nn1 + [H] | 114.0
- N-H: CN(C)c1ccc(C([NH])=O)nn1 + [H] | 115.9

**CN(C)c1ccc(C2CC2)nn1**

- C-N: [CH3] + C[N]c1ccc(C2CC2)nn1 | 73.3
- C-N: C[N]C + [c]1ccc(C2CC2)nn1 | 96.5
- C-C: CN(C)c1cc[c]nn1 + [CH]1CC1 | 112.0
- C-H: [CH2]N(C)c1ccc(C2CC2)nn1 + [H] | 90.4
- C-H: CN(C)c1[c]cc(C2CC2)nn1 + [H] | 108.7
- C-H: CN(C)c1c[c]c(C2CC2)nn1 + [H] | 110.6
- C-H: CN(C)c1ccc([C]2CC2)nn1 + [H] | 100.4
- C-H: CN(C)c1ccc(C2[CH]C2)nn1 + [H] | 109.4

**CN(C)c1ccc(CN)nn1**

- C-N: [CH3] + C[N]c1ccc(CN)nn1 | 74.4
- C-N: C[N]C + NCc1cc[c]nn1 | 96.6
- C-C: CN(C)c1cc[c]nn1 + [CH2]N | 94.3
- C-N: [CH2]c1ccc(N(C)C)nn1 + [NH2] | 74.4
- C-H: [CH2]N(C)c1ccc(CN)nn1 + [H] | 90.5
- C-H: CN(C)c1[c]cc(CN)nn1 + [H] | 108.7
- C-H: CN(C)c1c[c]c(CN)nn1 + [H] | 110.8
- C-H: CN(C)c1ccc([CH]N)nn1 + [H] | 77.6
- N-H: CN(C)c1ccc(C[NH])nn1 + [H] | 99.7

**CN(C)c1ccc(CO)nn1**

- C-N: [CH3] + C[N]c1ccc(CO)nn1 | 75.1
- C-N: C[N]C + OCc1cc[c]nn1 | 97.7
- C-C: CN(C)c1cc[c]nn1 + [CH2]O | 99.6
- C-O: [CH2]c1ccc(N(C)C)nn1 + [OH] | 83.9
- C-H: [CH2]N(C)c1ccc(CO)nn1 + [H] | 91.4
- C-H: CN(C)c1[c]cc(CO)nn1 + [H] | 109.4
- C-H: CN(C)c1c[c]c(CO)nn1 + [H] | 111.1
- C-H: CN(C)c1ccc([CH]O)nn1 + [H] | 80.1
- O-H: CN(C)c1ccc(C[O])nn1 + [H] | 106.4

**CN(C)c1ccc(Cc2ccccc2)nn1**

- C-N: [CH3] + C[N]c1ccc(Cc2ccccc2)nn1 | 74.5
- C-N: C[N]C + [c]1ccc(Cc2ccccc2)nn1 | 96.8
- C-C: CN(C)c1cc[c]nn1 + [CH2]c1ccccc1 | 89.8
- C-C: [CH2]c1ccc(N(C)C)nn1 + [c]1ccccc1 | 91.7
- C-H: [CH2]N(C)c1ccc(Cc2ccccc2)nn1 + [H] | 90.5
- C-H: CN(C)c1[c]cc(Cc2ccccc2)nn1 + [H] | 108.7
- C-H: CN(C)c1c[c]c(Cc2ccccc2)nn1 + [H] | 110.9
- C-H: CN(C)c1ccc([CH]c2ccccc2)nn1 + [H] | 83.8
- C-H: CN(C)c1ccc(Cc2[c]cccc2)nn1 + [H] | 112.5
- C-H: CN(C)c1ccc(Cc2c[c]ccc2)nn1 + [H] | 112.5
- C-H: CN(C)c1ccc(Cc2cc[c]cc2)nn1 + [H] | 112.8